# Conformers (computed, isolated molecules, atoms numbered as in the SMILES, hydrogens last, ±0.1 kcal/mol)

## COC(=O)[C@H]1C[C@H]2C[C@H]2[C@H]1CNC(=O)c1ccn[nH]1

conformer: shape | energy above the lowest (kcal/mol)
1: C1-O2-C3-O4 0°; O2-C3-C5-C6 2°; C9-C10-C11-N12 -176°; C10-C11-N12-C13 82°; C11-N12-C13-O14 6°; hydrogen bond N12-H···O4 2.12 Å | 0.00
2: C1-O2-C3-O4 -2°; O2-C3-C5-C6 152°; C9-C10-C11-N12 -57°; C10-C11-N12-C13 -81°; C11-N12-C13-O14 -5° | 1.96
3: C1-O2-C3-O4 -2°; O2-C3-C5-C6 144°; C9-C10-C11-N12 -169°; C10-C11-N12-C13 -133°; C11-N12-C13-O14 -7° | 2.17
4: C1-O2-C3-O4 -1°; O2-C3-C5-C6 139°; C9-C10-C11-N12 -171°; C10-C11-N12-C13 74°; C11-N12-C13-O14 1° | 2.34
5: C1-O2-C3-O4 2°; O2-C3-C5-C6 87°; C9-C10-C11-N12 -64°; C10-C11-N12-C13 -78°; C11-N12-C13-O14 -3° | 2.68

## COC(=O)[C@H]1C[C@H]2C[C@]3(N)CCCS[C@@H]3CCN[C@H]2O1

1: C1-O2-C3-O4 1°; O2-C3-C5-C6 65°; C8-C9-N10-H30 164°; C8 on C9 equatorial; N10 on C9 axial; C16 on C15 axial | 0.00
2: C1-O2-C3-O4 -3°; O2-C3-C5-C6 -128°; C8-C9-N10-H30 -66°; C8 on C9 equatorial; N10 on C9 axial; C16 on C15 axial | 0.29
3: C1-O2-C3-O4 1°; O2-C3-C5-C6 56°; C8-C9-N10-H30 -67°; C8 on C9 equatorial; N10 on C9 axial; C16 on C15 axial | 1.24
4: C1-O2-C3-O4 0°; O2-C3-C5-C6 -124°; C8-C9-N10-H30 45°; C8 on C9 equatorial; N10 on C9 axial; C16 on C15 axial | 2.75

## COC(=O)[C@H]1C[C@@H]2C[C@]3(N)CCCS[C@H]3CCN[C@H]2O1

1: C1-O2-C3-O4 -4°; O2-C3-C5-C6 -160°; C8-C9-N10-H30 175°; C8 on C9 equatorial; N10 on C9 axial; C16 on C15 equatorial | 0.00
2: C1-O2-C3-O4 0°; O2-C3-C5-C6 -92°; C8-C9-N10-H30 57°; C8 on C9 equatorial; N10 on C9 axial; C16 on C15 equatorial | 1.51
3: C1-O2-C3-O4 1°; O2-C3-C5-C6 80°; C8-C9-N10-H30 58°; C8 on C9 equatorial; N10 on C9 axial; C16 on C15 equatorial | 1.55
4: C1-O2-C3-O4 1°; O2-C3-C5-C6 -83°; C8-C9-N10-H30 58°; C8 on C9 equatorial; N10 on C9 axial; C16 on C15 equatorial | 1.56
5: C1-O2-C3-O4 -1°; O2-C3-C5-C6 -105°; C8-C9-N10-H30 -170° | 3.71

## COC(=O)[C@H]1C[C@H]2C[C@@H]3CO[C@H](C)O[C@H]3C[C@H]21

1: C1-O2-C3-O4 -1°; O2-C3-C5-C6 -175° | 0.00
2: C1-O2-C3-O4 -1°; O2-C3-C5-C6 177° | 0.04
3: C1-O2-C3-O4 0°; O2-C3-C5-C6 5° | 0.87
4: C1-O2-C3-O4 -1°; O2-C3-C5-C6 21° | 0.92